# Conformers, computed (isolated molecules, atoms numbered as in the SMILES, hydrogens last, ±0.4 kJ/mol)

## CSc1cccc(CCC2CC2)c1

conformer,shape,relative energy (kJ/mol)
1,C1-S2-C3-C4 179°; C6-C7-C8-C9 83°; C7-C8-C9-C10 61°; C8-C9-C10-C11 148°,0.0
2,C1-S2-C3-C4 180°; C6-C7-C8-C9 -105°; C7-C8-C9-C10 62°; C8-C9-C10-C11 151°,0.6
3,C1-S2-C3-C4 59°; C6-C7-C8-C9 100°; C7-C8-C9-C10 -63°; C8-C9-C10-C11 -81°,4.5
4,C1-S2-C3-C4 127°; C6-C7-C8-C9 99°; C7-C8-C9-C10 -63°; C8-C9-C10-C11 -151°,4.7
5,C1-S2-C3-C4 79°; C6-C7-C8-C9 -78°; C7-C8-C9-C10 -63°; C8-C9-C10-C11 -151°,4.7

## COC[C@@H]1O[C@@H]1C(N)=O

conformer,shape,relative energy (kJ/mol)
1,C1-O2-C3-C4 -75°; O2-C3-C4-O5 174°; O5-C6-C7-N8 4°; C6-C7-N8-H17 5°,0.0
2,C1-O2-C3-C4 70°; O2-C3-C4-O5 -90°; O5-C6-C7-N8 5°; C6-C7-N8-H17 176°,0.7
3,C1-O2-C3-C4 180°; O2-C3-C4-O5 -86°; O5-C6-C7-N8 4°; C6-C7-N8-H17 175°,0.8
4,C1-O2-C3-C4 -180°; O2-C3-C4-O5 173°; O5-C6-C7-N8 0°; C6-C7-N8-H17 10°,3.7
5,C1-O2-C3-C4 -72°; O2-C3-C4-O5 -11°; O5-C6-C7-N8 -13°; C6-C7-N8-H17 -11°; hydrogen bond N8-H···O2 2.14 Å,6.8

## COC[C@@H]1O[C@H]1C(N)=O

conformer,shape,relative energy (kJ/mol)
1,C1-O2-C3-C4 69°; O2-C3-C4-O5 -90°; O5-C6-C7-N8 7°; C6-C7-N8-H17 -12°,0.0
2,C1-O2-C3-C4 179°; O2-C3-C4-O5 -87°; O5-C6-C7-N8 8°; C6-C7-N8-H17 -12°,0.8
3,C1-O2-C3-C4 -71°; O2-C3-C4-O5 168°; O5-C6-C7-N8 6°; C6-C7-N8-H17 -177°,1.8
4,C1-O2-C3-C4 -92°; O2-C3-C4-O5 46°; O5-C6-C7-N8 7°; C6-C7-N8-H17 -13°,2.6
5,C1-O2-C3-C4 177°; O2-C3-C4-O5 166°; O5-C6-C7-N8 11°; C6-C7-N8-H17 -14°,3.4

## OCCCCCCCO

conformer,shape,relative energy (kJ/mol)
1,H10-O1-C2-C3 71°; O1-C2-C3-C4 -56°; C2-C3-C4-C5 -63°; C3-C4-C5-C6 176°; C4-C5-C6-C7 -63°; hydrogen bond O1-H···O9 1.98 Å,0.0
2,H10-O1-C2-C3 66°; O1-C2-C3-C4 -65°; C2-C3-C4-C5 -178°; C3-C4-C5-C6 -180°; C4-C5-C6-C7 -180°,9.8
3,H10-O1-C2-C3 61°; O1-C2-C3-C4 177°; C2-C3-C4-C5 180°; C3-C4-C5-C6 -180°; C4-C5-C6-C7 -180°,10.0
4,H10-O1-C2-C3 59°; O1-C2-C3-C4 178°; C2-C3-C4-C5 180°; C3-C4-C5-C6 180°; C4-C5-C6-C7 179°,10.1
5,H10-O1-C2-C3 180°; O1-C2-C3-C4 63°; C2-C3-C4-C5 -178°; C3-C4-C5-C6 -67°; C4-C5-C6-C7 -177°,10.6